Calculated reaction enthalpies from bond strengths (isolated molecules, 298.15 K, bond dissociation enthalpies in kcal/mol, from a machine-learned potential, ±0.6 kcal/mol)

Nc1ccc(C(O)C=CC(=O)C(F)(F)F)cc1 + ClCl → NCl + O=C(C=CC(O)c1ccc(Cl)cc1)C(F)(F)F: ΔH 4.7 kcal/mol
  broken: N-C in Nc1ccc(C(O)C=CC(=O)C(F)(F)F)cc1 105.1, Cl-Cl in ClCl 57.8
  formed: N-Cl in NCl 61.3, C-Cl in O=C(C=CC(O)c1ccc(Cl)cc1)C(F)(F)F 96.9

c1ccc(NCc2cnccn2)nc1 + O → ONCc1cnccn1 + c1ccncc1: ΔH 50.5 kcal/mol
  broken: N-C in c1ccc(NCc2cnccn2)nc1 102.7, O-H in O 118.6
  formed: N-O in ONCc1cnccn1 63.5, C-H in c1ccncc1 107.3

CC(=O)CCC(C)O + BrBr → CC(=O)CCC(O)CBr + Br: ΔH -11.7 kcal/mol
  broken: C-H in CC(=O)CCC(C)O 101.9, Br-Br in BrBr 46.0
  formed: C-Br in CC(=O)CCC(O)CBr 72.4, H-Br in Br 87.2